Geometry (calculated, gas phase, Å, at the energy minimum)

43
C15H25NSSi
H 2.976 -3.539 1.542
C -0.440 -1.935 2.338
H -1.935 -0.955 -3.005
H 1.985 3.217 -0.101
H 0.995 -1.739 -2.720
C 0.570 -1.157 1.770
C -1.144 -1.578 -2.583
H -1.399 -1.480 2.549
H -0.548 -2.184 -0.570
H 1.686 2.831 1.595
C -1.378 -1.695 -1.082
C 2.014 -3.096 1.757
Si -0.369 2.507 0.257
C 0.579 0.333 -2.366
C -1.626 2.817 1.610
H 1.114 4.361 0.914
C 0.998 -3.870 2.309
H 2.608 -1.131 1.115
H 1.431 0.736 -2.917
H -2.563 2.296 1.409
H 1.839 0.870 -0.677
H -1.252 -2.572 -3.026
N 0.366 0.229 1.502
H -2.268 -2.295 -0.888
C -1.007 3.257 -1.330
H 1.301 -0.783 -0.691
S -1.741 -0.110 -0.273
H -1.287 4.295 -1.139
H -1.843 3.885 1.667
C 1.807 -1.745 1.502
H 0.236 -0.928 -4.072
H -0.323 0.567 2.162
H -0.244 1.033 -2.509
C 1.259 3.298 0.709
H -1.887 2.731 -1.699
C 0.216 -1.017 -2.984
H -0.250 3.260 -2.114
C -0.224 -3.281 2.613
C 0.971 0.239 -0.884
H -1.269 2.510 2.594
H -1.015 -3.870 3.057
H 1.164 -4.918 2.516
C -0.102 0.608 0.146

Structure: C[Si](C)(C)[C@]1(Nc2ccccc2)CCCCCS1

10
C2H2N4OS
H -1.846 -1.148 -1.766
N 1.848 1.046 1.907
H -1.223 -1.549 -0.184
C -0.479 0.157 -1.027
C 0.362 0.346 0.194
S 1.412 1.650 0.410
N 1.229 -0.044 2.174
N 0.372 -0.472 1.216
O -0.428 0.959 -1.937
N -1.247 -0.946 -0.987

Structure: NC(=O)c1nnns1

21
C4H8N2O6S
H -1.279 0.152 1.414
H -1.930 1.525 0.499
H 1.936 2.988 -0.478
N -1.216 -1.883 -0.571
C -1.233 0.691 0.469
H 2.378 2.265 1.080
O -3.237 -0.550 -0.526
N 1.011 -2.129 0.412
C 0.176 1.170 0.231
O 2.182 -2.396 0.240
H 1.651 3.898 1.033
H 0.235 -3.249 -1.152
O -1.366 0.082 -2.055
O 0.486 -1.837 1.474
O 0.338 2.402 0.709
O 1.047 0.524 -0.293
H -1.708 -2.416 0.129
H 0.572 -1.541 -1.552
C 1.673 2.918 0.573
S -1.850 -0.395 -0.806
C 0.133 -2.217 -0.829

Structure: COC(=O)CS(=O)(=O)NC[N+](=O)[O-]

25
C7H8ClF4N3O2
H 0.433 -2.237 -0.250
C 0.396 -0.335 0.743
N 1.773 1.705 -1.985
F -0.617 -2.352 2.840
Cl 2.018 -2.369 1.468
H -0.828 0.143 2.442
C -1.579 0.793 -2.148
H -1.334 1.056 -3.174
C 0.176 0.341 2.077
F -0.588 -3.889 1.337
C -0.319 0.457 -1.395
N 1.338 3.549 -0.805
H -2.227 -0.079 -2.133
H 0.293 1.416 1.953
F -1.845 -2.161 1.083
H 1.350 -0.018 0.315
C 0.643 1.621 -1.355
O 2.248 2.931 -1.655
O -0.674 0.055 -0.128
F 0.344 -0.568 -2.048
N 0.376 2.764 -0.628
H 0.896 -0.014 2.811
C -0.656 -2.571 1.527
H -2.080 1.627 -1.663
C 0.464 -1.867 0.771

Structure: C[C@H](O[C@](C)(F)c1nnon1)[C@@H](Cl)C(F)(F)F

25
C7H8ClF4N3O2
H -1.630 2.285 1.260
F 1.829 1.396 -0.460
C -1.781 -0.454 0.478
H 0.040 0.439 1.086
F -3.142 -1.555 2.051
N 3.330 -2.120 0.669
O 2.066 -2.666 0.890
C 1.712 0.162 -2.460
N 1.144 -1.860 0.314
C -2.347 -0.501 1.890
H -1.875 2.211 -0.491
F -3.043 0.585 2.220
H -0.301 2.691 0.164
H 1.281 -0.725 -2.917
H 2.796 0.113 -2.510
O -0.091 0.320 -0.981
H 1.356 1.048 -2.978
C 1.277 0.251 -1.020
C -1.160 2.041 0.310
F -1.341 -0.616 2.768
H -1.338 -1.429 0.297
N 3.188 -1.063 0.012
C 1.834 -0.895 -0.207
Cl -3.110 -0.262 -0.677
C -0.692 0.603 0.295

Structure: C[C@H](O[C@@](C)(F)c1nnon1)[C@H](Cl)C(F)(F)F

25
C7H8ClF4N3O2
H 2.830 -2.360 -0.936
F -2.396 3.388 -0.009
C 1.172 -1.204 -0.253
C -1.975 2.347 0.700
H -1.049 -0.357 0.438
C 2.624 -1.339 -0.623
F 0.876 -2.088 0.769
C 0.257 -1.562 -1.399
H 0.213 -0.522 2.581
N -0.394 -1.658 -3.416
H 0.467 1.228 2.570
O 0.967 0.091 0.186
H 3.219 -1.094 0.252
N -0.918 -2.099 -1.292
H -1.169 0.568 2.724
O -1.371 -2.172 -2.566
C -0.321 0.395 0.741
F -1.739 2.790 1.941
H 2.861 -0.658 -1.435
N 0.578 -1.294 -2.714
Cl -0.948 1.527 -1.636
H 0.095 2.451 0.245
C -0.200 0.428 2.253
F -2.970 1.462 0.766
C -0.711 1.732 0.112

Structure: C[C@H](O[C@@](C)(F)c1nnon1)[C@@H](Cl)C(F)(F)F